Enthalpies of isomers, calculated (gas phase, 298.15 K, from a machine-learned potential, ±0.03 eV)

**C8H8N2O4**

isomer: enthalpy above the lowest of these (eV)
O=CN1CCc2noc(C(=O)O)c2C1: 1.591
C#Cc1[nH]c([N+](=O)[O-])c(OC)c1CO: 6.228
COC(=O)NC(=O)c1ccnc(O)c1: 0.000

**C9H9F2NO**

N=C(CC(F)F)Oc1ccccc1: 0.000
O/N=C(\CC(F)F)c1ccccc1: 1.065
FC(F)[C@@H]1N[C@H]1Oc1ccccc1: 1.156